**Tautomers (computed, gas phase, 298.15 K, ±0.018 eV)**

tautomer A              tautomer B              ΔH (A to B) (eV)  ΔG (A to B) (eV)
O=C(CCl)OC=[N+]([O-])O  O=C(CCl)OC[N+](=O)[O-]  -0.727            -0.699
O=[N+]([O-])COC(O)=CCl  O=C(CCl)OC[N+](=O)[O-]  -0.972            -0.981
[O-][N+](O)=COC(O)=CCl  O=C(CCl)OC[N+](=O)[O-]  -1.623            -1.641
OC(=CF)OCC(F)(F)F       O=C(CF)OCC(F)(F)F       -1.175            -1.193